Conformers, computed (gas phase, atoms numbered as in the SMILES, hydrogens last, ±0.1 kcal/mol)

CC(=O)[C@@H](N)C(=O)OCCc1ccccc1

conformer,shape,relative energy (kcal/mol)
1,C1-C2-C4-N5 -177°; C2-C4-N5-H21 -38°; C2-C4-C6-O7 86°; C4-C6-O8-C9 172°; C6-O8-C9-C10 -125°,0.00
2,C1-C2-C4-N5 144°; C2-C4-N5-H21 37°; C2-C4-C6-O7 -140°; C4-C6-O8-C9 -178°; C6-O8-C9-C10 101°,0.68
3,C1-C2-C4-N5 155°; C2-C4-N5-H21 149°; C2-C4-C6-O7 67°; C4-C6-O8-C9 180°; C6-O8-C9-C10 81°,1.63
4,C1-C2-C4-N5 -31°; C2-C4-N5-H21 -159°; C2-C4-C6-O7 -86°; C4-C6-O8-C9 -176°; C6-O8-C9-C10 87°,2.26
5,C1-C2-C4-N5 -47°; C2-C4-N5-H21 -136°; C2-C4-C6-O7 -112°; C4-C6-O8-C9 -176°; C6-O8-C9-C10 82°; hydrogen bond N5-H···O7 2.23 Å,2.32

CC[C@@H]1C(=O)OC[C@@H]1F

conformer,shape,relative energy (kcal/mol)
1,C1-C2-C3-C4 -177°,0.00
2,C1-C2-C3-C4 -75°,0.77
3,C1-C2-C3-C4 52°,1.84
4,C1-C2-C3-C4 55°,2.61
5,C1-C2-C3-C4 -164°,2.94

C[C@@](O)(C#N)CS

conformer,shape,relative energy (kcal/mol)
1,C1-C2-O3-H11 -169°; C1-C2-C6-S7 174°; C2-C6-S7-H14 68°,0.00
2,C1-C2-O3-H11 -178°; C1-C2-C6-S7 173°; C2-C6-S7-H14 -90°,1.84
3,C1-C2-O3-H11 177°; C1-C2-C6-S7 -62°; C2-C6-S7-H14 -68°,2.55
4,C1-C2-O3-H11 -74°; C1-C2-C6-S7 69°; C2-C6-S7-H14 -76°,2.84
5,C1-C2-O3-H11 64°; C1-C2-C6-S7 -178°; C2-C6-S7-H14 -60°,3.37

CCCCCC#N

conformer,shape,relative energy (kcal/mol)
1,C1-C2-C3-C4 179°; C2-C3-C4-C5 -180°; C3-C4-C5-C6 -63°,0.00
2,C1-C2-C3-C4 -180°; C2-C3-C4-C5 180°; C3-C4-C5-C6 -180°,0.22
3,C1-C2-C3-C4 -176°; C2-C3-C4-C5 -61°; C3-C4-C5-C6 -57°,0.29
4,C1-C2-C3-C4 -63°; C2-C3-C4-C5 -177°; C3-C4-C5-C6 63°,0.59
5,C1-C2-C3-C4 -175°; C2-C3-C4-C5 -65°; C3-C4-C5-C6 -176°,0.78

NC(=O)[C@@]1(Br)CC[C@H]1Cl

conformer,shape,relative energy (kcal/mol)
1,H10-N1-C2-O3 -3°; N1-C2-C4-Br5 32°,0.00
2,H10-N1-C2-O3 166°; N1-C2-C4-Br5 52°,2.62
3,H10-N1-C2-O3 -170°; N1-C2-C4-Br5 -103°,4.95

COC[C@@H]1C=CCC[C@H]1CCO

conformer,shape,relative energy (kcal/mol)
1,C1-O2-C3-C4 -176°; O2-C3-C4-C5 -165°; C8-C9-C10-C11 -174°; C9-C10-C11-O12 49°; C10-C11-O12-H30 -70°; hydrogen bond O12-H···O2 2.09 Å,0.00
2,C1-O2-C3-C4 179°; O2-C3-C4-C5 -163°; C8-C9-C10-C11 62°; C9-C10-C11-O12 67°; C10-C11-O12-H30 28°; hydrogen bond O12-H···O2 1.95 Å,0.99
3,C1-O2-C3-C4 88°; O2-C3-C4-C5 -166°; C8-C9-C10-C11 -171°; C9-C10-C11-O12 51°; C10-C11-O12-H30 -66°; hydrogen bond O12-H···O2 2.13 Å,1.71
4,C1-O2-C3-C4 -75°; O2-C3-C4-C5 87°; C8-C9-C10-C11 -166°; C9-C10-C11-O12 51°; C10-C11-O12-H30 -78°; hydrogen bond O12-H···O2 1.94 Å,2.26
5,C1-O2-C3-C4 -178°; O2-C3-C4-C5 -174°; C8-C9-C10-C11 -165°; C9-C10-C11-O12 -74°; C10-C11-O12-H30 82°; hydrogen bond O12-H···O2 1.84 Å,2.35